Calculated geometry (gas phase, Å, at the energy minimum)

18
C5H10FNS
H -0.6448 -1.8042 -2.2643
H -0.7710 2.8860 1.0562
F 1.1057 -2.1273 1.3696
H 0.9635 3.2600 1.0089
C -0.4505 -0.7316 -2.1885
N -0.8808 -0.2030 -0.8991
H 0.5997 -2.4596 -0.5405
H -1.6179 0.4499 1.3998
H -0.6786 -0.8051 2.2501
C -0.6520 -0.0441 1.4746
H 0.6154 -0.5670 -2.3653
C 0.8488 -1.6213 0.1098
C -0.2843 -0.6231 0.1455
S 0.6089 1.1506 1.9989
H 1.7612 -1.1476 -0.2558
H 0.2647 2.1369 -0.1770
H -1.0068 -0.2328 -2.9758
C 0.2188 2.4833 0.8527

Structure: C/N=C(\CF)CSC